Computed tautomeric equilibria (gas phase, 298.15 K, ±0.5 kcal/mol):

| tautomer A | tautomer B | ΔH (A to B) (kcal/mol) | ΔG (A to B) (kcal/mol) |
| --- | --- | --- | --- |
| Nc1nccc(C2CC2)n1 | N=c1nc(C2CC2)cc[nH]1 | 16.6 | 16.5 |
| Nc1nccc(C2CC2)n1 | NC1=NC(=C2CC2)C=CN1 | 35.2 | 34.5 |
| Nc1nccc(C2CC2)n1 | N=C1NC=CC(=C2CC2)N1 | 35.4 | 34.1 |
| Nc1nccc(C2CC2)n1 | N=c1nccc(C2CC2)[nH]1 | 19.0 | 18.8 |
| C=CCNC(=O)OC[N+](=O)[O-] | C=CCN=C(O)OC=[N+]([O-])O | 39.0 | 38.2 |
| C=CCNC(=O)OC[N+](=O)[O-] | C=CCNC(=O)OC=[N+]([O-])O | 18.2 | 17.6 |
| C=CCNC(=O)OC[N+](=O)[O-] | C=CCN=C(O)OC[N+](=O)[O-] | 20.4 | 21.2 |